## Calculated enthalpies of isomers (isolated molecules, 298.15 K)

### C9H13NO4S (±3 kJ/mol)

isomer                                  relative enthalpy (kJ/mol)
COC(=O)[C@@H]1[C@H]2OCS[C@H]2CN1C(C)=O  0.0
COCNS(=O)(=O)c1cccc(OC)c1               129.5
COc1cccc(S(=O)(=O)NCCO)c1               93.8
CN(CS(C)(=O)=O)C(=O)Cc1ccco1            81.7
COCNS(=O)(=O)c1cccc(CO)c1               106.5
CN(Cc1ccco1)C(=O)CS(C)(=O)=O            83.1

### C10H14OS (±2 kJ/mol)

isomer            relative enthalpy (kJ/mol)
Cc1ccc(CSCCO)cc1  0.0
OCCSCCc1ccccc1    12.0
OCCCSCc1ccccc1    11.0

### C13H12N2 (±3 kJ/mol)

isomer                          relative enthalpy (kJ/mol)
C=Cc1cnc(Cc2ccccc2)nc1          0.0
C#C[C@@H]1CCc2ccc3cn[nH]c3c2C1  106.1

### C6H13NOSi (±1.7 kJ/mol)

isomer                  relative enthalpy (kJ/mol)
CN(C)/C=C/C(=O)C[SiH3]  0.0
C[Si](C)(C)/C=C/C=N/O   6.1

### C6H8F3NO2 (±0.9 kJ/mol)

isomer                       relative enthalpy (kJ/mol)
C=CO[C@@H](N)/C=C\OC(F)(F)F  3.5
C=CO[C@@H](N)/C=C/OC(F)(F)F  0.0

### C8H13N5O5S3 (±1.3 kJ/mol)

isomer                                           relative enthalpy (kJ/mol)
NN[C@@H](S)Sc1nocc1S(=O)(=O)C[C@H](NC=O)C(N)=O   1.5
NN[C@@H](S)Sc1nocc1S(=O)(=O)C[C@@H](NC=O)C(N)=O  0.0

### C6H9NO2Si (±0.8 kJ/mol)

isomer                              relative enthalpy (kJ/mol)
C=C[C@@H]1C(=O)NC(=O)[C@H]1[SiH3]   0.0
C=C[C@@H]1C(=O)NC(=O)[C@@H]1[SiH3]  5.0

### C7H11F3 (±0.8 kJ/mol)

isomer                        relative enthalpy (kJ/mol)
C[C@@H]1CC[C@@H](C(F)(F)F)C1  0.0
C[C@@H]1CC[C@H](C(F)(F)F)C1   0.5